# Enthalpies of homolysis (computed, gas phase, 298.15 K, some bonds left out, ±0.5 kcal/mol)

## NC1CCCCC1C=O

bond	radicals formed	enthalpy of homolysis (kcal/mol)
C-N	[NH2] (amino radical) + O=CC1[CH]CCCC1	88.0
C-C	NC1[CH]CCCC1 + [CH]=O (formyl radical)	84.6
N-H	[NH]C1CCCCC1C=O + [H] (hydrogen atom)	101.6
C-H	N[C]1CCCCC1C=O + [H] (hydrogen atom)	91.3
C-H	NC1[CH]CCCC1C=O + [H] (hydrogen atom)	100.1
C-H	NC1C[CH]CCC1C=O + [H] (hydrogen atom)	99.2
C-H	NC1CC[CH]CC1C=O + [H] (hydrogen atom)	99.4
C-H	NC1CCC[CH]C1C=O + [H] (hydrogen atom)	99.2
C-H	NC1CCCC[C]1C=O + [H] (hydrogen atom)	89.6
C-H	NC1CCCCC1[C]=O + [H] (hydrogen atom)	89.5

## NC1CCCCC1CO

bond	radicals formed	enthalpy of homolysis (kcal/mol)
C-N	[NH2] (amino radical) + OCC1[CH]CCCC1	89.6
C-C	NC1[CH]CCCC1 + [CH2]O	89.4
C-O	[CH2]C1CCCCC1N + [OH] (hydroxyl radical)	96.9
N-H	[NH]C1CCCCC1CO + [H] (hydrogen atom)	100.9
C-H	N[C]1CCCCC1CO + [H] (hydrogen atom)	93.2
C-H	NC1[CH]CCCC1CO + [H] (hydrogen atom)	99.4
C-H	NC1C[CH]CCC1CO + [H] (hydrogen atom)	99.0
C-H	NC1CC[CH]CC1CO + [H] (hydrogen atom)	99.2
C-H	NC1CCC[CH]C1CO + [H] (hydrogen atom)	99.0
C-H	NC1CCCC[C]1CO + [H] (hydrogen atom)	99.8
C-H	NC1CCCCC1[CH]O + [H] (hydrogen atom)	92.9
O-H	NC1CCCCC1C[O] + [H] (hydrogen atom)	107.0

## NC1CCCCC1Cc1ccccc1

bond	radicals formed	enthalpy of homolysis (kcal/mol)
C-N	[NH2] (amino radical) + [CH]1CCCCC1Cc1ccccc1	86.5
C-C	NC1[CH]CCCC1 + [CH2]c1ccccc1 (benzyl radical)	77.6
C-C	[CH2]C1CCCCC1N + [c]1ccccc1 (phenyl radical)	102.9
N-H	[NH]C1CCCCC1Cc1ccccc1 + [H] (hydrogen atom)	99.7
C-H	N[C]1CCCCC1Cc1ccccc1 + [H] (hydrogen atom)	91.7
C-H	NC1[CH]CCCC1Cc1ccccc1 + [H] (hydrogen atom)	99.3
C-H	NC1C[CH]CCC1Cc1ccccc1 + [H] (hydrogen atom)	99.0
C-H	NC1CC[CH]CC1Cc1ccccc1 + [H] (hydrogen atom)	99.1
C-H	NC1CCC[CH]C1Cc1ccccc1 + [H] (hydrogen atom)	99.2
C-H	NC1CCCC[C]1Cc1ccccc1 + [H] (hydrogen atom)	97.3
C-H	NC1CCCCC1[CH]c1ccccc1 + [H] (hydrogen atom)	88.6
C-H	NC1CCCCC1Cc1[c]cccc1 + [H] (hydrogen atom)	112.6
C-H	NC1CCCCC1Cc1c[c]ccc1 + [H] (hydrogen atom)	112.2
C-H	NC1CCCCC1Cc1cc[c]cc1 + [H] (hydrogen atom)	112.7

## NC1CCCCC1F

bond	radicals formed	enthalpy of homolysis (kcal/mol)
C-N	[NH2] (amino radical) + FC1[CH]CCCC1	88.2
C-F	NC1[CH]CCCC1 + [F] (fluorine atom)	116.7
N-H	[NH]C1CCCCC1F + [H] (hydrogen atom)	101.2
C-H	N[C]1CCCCC1F + [H] (hydrogen atom)	91.5
C-H	NC1[CH]CCCC1F + [H] (hydrogen atom)	99.6
C-H	NC1C[CH]CCC1F + [H] (hydrogen atom)	99.3
C-H	NC1CC[CH]CC1F + [H] (hydrogen atom)	99.2
C-H	NC1CCC[CH]C1F + [H] (hydrogen atom)	100.3
C-H	NC1CCCC[C]1F + [H] (hydrogen atom)	99.3

## NC1CCCCC1N

bond	radicals formed	enthalpy of homolysis (kcal/mol)
C-N	[NH2] (amino radical) + NC1[CH]CCCC1	88.2
N-H	[NH]C1CCCCC1N + [H] (hydrogen atom)	100.0
C-H	N[C]1CCCCC1N + [H] (hydrogen atom)	90.4
C-H	NC1[CH]CCCC1N + [H] (hydrogen atom)	99.2
C-H	NC1C[CH]CCC1N + [H] (hydrogen atom)	99.0

## NC1CCCCC1S

bond	radicals formed	enthalpy of homolysis (kcal/mol)
C-N	[NH2] (amino radical) + SC1[CH]CCCC1	87.4
C-S	NC1[CH]CCCC1 + [SH] (sulfanyl radical)	76.7
N-H	[NH]C1CCCCC1S + [H] (hydrogen atom)	100.9
C-H	N[C]1CCCCC1S + [H] (hydrogen atom)	90.7
C-H	NC1[CH]CCCC1S + [H] (hydrogen atom)	99.7
C-H	NC1C[CH]CCC1S + [H] (hydrogen atom)	99.2
C-H	NC1CC[CH]CC1S + [H] (hydrogen atom)	99.2
C-H	NC1CCC[CH]C1S + [H] (hydrogen atom)	99.3
C-H	NC1CCCC[C]1S + [H] (hydrogen atom)	93.1
S-H	NC1CCCCC1[S] + [H] (hydrogen atom)	87.6

## NC1CCCCC1[N+](=O)[O-]

bond	radicals formed	enthalpy of homolysis (kcal/mol)
C-N	[NH2] (amino radical) + O=[N+]([O-])C1[CH]CCCC1	88.0
N-H	[NH]C1CCCCC1[N+](=O)[O-] + [H] (hydrogen atom)	102.0
C-H	N[C]1CCCCC1[N+](=O)[O-] + [H] (hydrogen atom)	92.4
C-H	NC1[CH]CCCC1[N+](=O)[O-] + [H] (hydrogen atom)	100.2
C-H	NC1C[CH]CCC1[N+](=O)[O-] + [H] (hydrogen atom)	99.4
C-H	NC1CC[CH]CC1[N+](=O)[O-] + [H] (hydrogen atom)	99.4
C-H	NC1CCC[CH]C1[N+](=O)[O-] + [H] (hydrogen atom)	100.7
C-N	NC1[CH]CCCC1 + O=[N+][O-]	64.7

## NC1CCCCC1c1ccccc1

bond	radicals formed	enthalpy of homolysis (kcal/mol)
C-N	[NH2] (amino radical) + [CH]1CCCCC1c1ccccc1	87.5
C-C	NC1[CH]CCCC1 + [c]1ccccc1 (phenyl radical)	103.6
N-H	[NH]C1CCCCC1c1ccccc1 + [H] (hydrogen atom)	100.9
C-H	N[C]1CCCCC1c1ccccc1 + [H] (hydrogen atom)	90.9
C-H	NC1[CH]CCCC1c1ccccc1 + [H] (hydrogen atom)	99.7
C-H	NC1C[CH]CCC1c1ccccc1 + [H] (hydrogen atom)	99.0
C-H	NC1CC[CH]CC1c1ccccc1 + [H] (hydrogen atom)	99.1
C-H	NC1CCC[CH]C1c1ccccc1 + [H] (hydrogen atom)	98.8
C-H	NC1CCCC[C]1c1ccccc1 + [H] (hydrogen atom)	91.1
C-H	NC1CCCCC1c1[c]cccc1 + [H] (hydrogen atom)	111.8
C-H	NC1CCCCC1c1c[c]ccc1 + [H] (hydrogen atom)	112.3
C-H	NC1CCCCC1c1cc[c]cc1 + [H] (hydrogen atom)	112.8